## Calculated reaction energies (gas phase, 298.15 K, ±0.4 to 0.9 kcal/mol)

| reaction | type | ΔH (kcal/mol) |
| --- | --- | --- |
| C=CC(O)C=Cc1ccc(N)cc1 + O[N+](=O)[O-] (nitric acid) → C=CC(O)C=Cc1ccc(N)cc1[N+](=O)[O-] + O (water) | nitration of the aromatic ring with nitric acid | -27.2 |
| C=CC(O)C=Cc1ccc(N)cc1 + ClCl (chlorine) → C=CC(O)C=Cc1ccc(N)c(Cl)c1 + Cl (hydrogen chloride) | chlorination of the aromatic ring | -30.0 |
| C=CC(O)C=Cc1ccc(N)cc1 + Br (hydrogen bromide) → C=CC(O)C(Br)Cc1ccc(N)cc1 | addition of hydrogen bromide to the C=C bond | -16.0 |
| C=CC(O)C=Cc1ccc(N)cc1 + C (methane) → C=CC(C)O + C=Cc1ccc(N)cc1 | exchange of groups with methane | 4.0 |
| C=CC(O)C=Cc1ccc(N)cc1 + [H][H] (hydrogen) → CCC(O)C=Cc1ccc(N)cc1 | hydrogenation of the C=C bond | -31.7 |
| C=CC(O)C=Cc1ccc(N)cc1 + C=CC=C (1,3-butadiene) → C=CC(O)C1CC=CCC1c1ccc(N)cc1 | Diels-Alder reaction with 1,3-butadiene | -37.7 |
| C=CC(O)C=Cc1ccc(N)cc1 + ClCl (chlorine) → C=CC(O)C=Cc1ccc(N)cc1Cl + Cl (hydrogen chloride) | chlorination of the aromatic ring | -28.7 |
| C=CC(O)C=Cc1ccc(N)cc1 → C=CC(=O)C=Cc1ccc(N)cc1 + [H][H] (hydrogen) | loss of hydrogen from the alcohol | 10.1 |
| C=CC(O)C=O + OO (hydrogen peroxide) → C=CC(O)C(=O)O + O (water) | oxidation of the C(=O)-H group with hydrogen peroxide | -87.5 |
| C=CC(O)C=O + Br (hydrogen bromide) → O=CC(O)CCBr | addition of hydrogen bromide to the C=C bond | -18.0 |
| C=CC(O)C=O + C#N (hydrogen cyanide) → C=CC(O)C(O)C#N | addition of hydrogen cyanide to the carbonyl group | -13.8 |
| C=CC(O)C=O + CO (methanol) → C=CC(O)C(O)OC | addition of methanol to the carbonyl group | -13.3 |
| C=CC(O)C=O + Cl (hydrogen chloride) → O=CC(O)CCCl | addition of hydrogen chloride to the C=C bond | -16.3 |
| C=CC(O)C=O + C=CC=C (1,3-butadiene) → O=CC(O)C1CC=CCC1 | Diels-Alder reaction with 1,3-butadiene | -41.0 |
| C=CC(O)C=O + O (water) → C=CC(O)C(O)O | hydration of the carbonyl group | -8.7 |
| C=CC(O)C=O + CN (methylamine) → C=CC(O)C=NC + O (water) | imine formation with methylamine | -6.1 |
| C=CC(O)CC(C)=O + C (methane) → C=CC(C)O + CC(C)=O (acetone) | exchange of groups with methane | 4.1 |
| C=CC(O)CC(C)=O + O (water) → C=CC(O)CC(C)(O)O | hydration of the carbonyl group | -6.0 |
| C=CC(O)CC(C)=O → C=CC(=O)CC(C)=O + [H][H] (hydrogen) | loss of hydrogen from the alcohol | 15.5 |
| C=CC(O)CC(C)=O + CO (methanol) → C=CC(O)CC(C)(O)OC | addition of methanol to the carbonyl group | -7.2 |
| C=CC(O)CC(C)=O + C (methane) → C=C (ethylene) + CC(=O)CC(C)O | exchange of groups with methane | 3.7 |
| C=CC(O)CC(C)=O + NO (hydroxylamine) → C=CC(O)CC(C)=NO + O (water) | oxime formation | -10.3 |
| C=CC(O)CC(C)=O + Br (hydrogen bromide) → CC(=O)CC(O)C(C)Br | addition of hydrogen bromide to the C=C bond | -20.5 |
| C=CC(O)CC(C)=O + Cl (hydrogen chloride) → CC(=O)CC(O)C(C)Cl | addition of hydrogen chloride to the C=C bond | -18.8 |
| C=CC(O)CCl → C=CC=CCl + O (water) | loss of water | 7.5 |
| C=CC(O)CCl + Cl (hydrogen chloride) → CC(Cl)C(O)CCl | addition of hydrogen chloride to the C=C bond | -18.3 |
| C=CC(O)CCl + ClCl (chlorine) → C=CC(O)(Cl)CCl + Cl (hydrogen chloride) | chlorination of a saturated carbon | -32.4 |
| C=CC(O)CCl + O (water) → C=CC(O)CO + Cl (hydrogen chloride) | exchange of chlorine for hydroxyl | 5.2 |
| C=CC(O)CCl + BrBr (bromine) → OC(CCl)C(Br)CBr | addition of bromine to the C=C bond | -29.8 |
| C=CC(O)CCl + C (methane) → C=C (ethylene) + CC(O)CCl | exchange of groups with methane | 3.4 |
| C=CC(O)CCl + Br (hydrogen bromide) → OC(CCl)CCBr | addition of hydrogen bromide to the C=C bond | -18.5 |
| C=CC(O)CCl → C=CC(=O)CCl + [H][H] (hydrogen) | loss of hydrogen from the alcohol | 17.1 |
| C=CC(O)CF + Br (hydrogen bromide) → CC(Br)C(O)CF | addition of hydrogen bromide to the C=C bond | -19.4 |
| C=CC(O)CF + C=CC=C (1,3-butadiene) → OC(CF)C1CC=CCC1 | Diels-Alder reaction with 1,3-butadiene | -39.8 |
| C=CC(O)CF + ClCl (chlorine) → C=CC(O)(Cl)CF + Cl (hydrogen chloride) | chlorination of a saturated carbon | -32.4 |
| C=CC(O)CF + Cl (hydrogen chloride) → OC(CF)CCCl | addition of hydrogen chloride to the C=C bond | -16.3 |
| C=CC(O)CF + BrBr (bromine) → OC(CF)C(Br)CBr | addition of bromine to the C=C bond | -27.6 |
| C=CC(O)CF + Cl (hydrogen chloride) → CC(Cl)C(O)CF | addition of hydrogen chloride to the C=C bond | -17.7 |
| C=CC(O)CF → C=CC(=O)CF + [H][H] (hydrogen) | loss of hydrogen from the alcohol | 16.6 |
| C=CC(O)CF → C=CC=CF + O (water) | loss of water | 6.7 |
| C=CC(O)Cl + C (methane) → C=CC (propene) + OCCl | exchange of groups with methane | 5.5 |
| C=CC(O)Cl + Cl (hydrogen chloride) → CC(Cl)C(O)Cl | addition of hydrogen chloride to the C=C bond | -18.4 |
| C=CC(O)Cl + O (water) → OCCC(O)Cl | addition of water to the C=C bond | -12.9 |
| C=CC(O)Cl + Br (hydrogen bromide) → OC(Cl)CCBr | addition of hydrogen bromide to the C=C bond | -19.1 |
| C=CC(O)Cl + Cl (hydrogen chloride) → OC(Cl)CCCl | addition of hydrogen chloride to the C=C bond | -16.9 |
| C=CC(O)Cl + [H][H] (hydrogen) → CCC(O)Cl | hydrogenation of the C=C bond | -32.6 |
| C=CC(O)Cl + O (water) → CC(O)C(O)Cl | addition of water to the C=C bond | -16.6 |
| C=CC(O)Cl + C=CC=C (1,3-butadiene) → OC(Cl)C1CC=CCC1 | Diels-Alder reaction with 1,3-butadiene | -41.6 |
| C=CC(O)F → C=CC(=O)F + [H][H] (hydrogen) | loss of hydrogen from the alcohol | 6.1 |
| C=CC(O)F + Cl (hydrogen chloride) → CC(Cl)C(O)F | addition of hydrogen chloride to the C=C bond | -18.8 |
| C=CC(O)F + C (methane) → C=C (ethylene) + CC(O)F | exchange of groups with methane | 2.0 |
| C=CC(O)F + Br (hydrogen bromide) → CC(Br)C(O)F | addition of hydrogen bromide to the C=C bond | -20.7 |
| C=CC(O)F + Br (hydrogen bromide) → OC(F)CCBr | addition of hydrogen bromide to the C=C bond | -19.3 |
| C=CC(O)F + Cl (hydrogen chloride) → OC(F)CCCl | addition of hydrogen chloride to the C=C bond | -17.1 |
| C=CC(O)F + BrBr (bromine) → OC(F)C(Br)CBr | addition of bromine to the C=C bond | -29.8 |
| C=CC(O)F + C (methane) → C=CC (propene) + OCF | exchange of groups with methane | 6.0 |
| C=CC(O)N(C)C + Cl (hydrogen chloride) → CN(C)C(O)CCCl | addition of hydrogen chloride to the C=C bond | -15.8 |
| C=CC(O)N(C)C + Cl (hydrogen chloride) → CC(Cl)C(O)N(C)C | addition of hydrogen chloride to the C=C bond | -18.3 |
| C=CC(O)N(C)C + C (methane) → C=CC (propene) + CN(C)CO | exchange of groups with methane | 5.2 |
| C=CC(O)N(C)C + [H][H] (hydrogen) → CCC(O)N(C)C | hydrogenation of the C=C bond | -30.8 |
| C=CC(O)N(C)C + ClCl (chlorine) → C=CC(O)N(C)CCl + Cl (hydrogen chloride) | chlorination of a saturated carbon | -35.2 |
| C=CC(O)N(C)C + C=CC=C (1,3-butadiene) → CN(C)C(O)C1CC=CCC1 | Diels-Alder reaction with 1,3-butadiene | -40.1 |
| C=CC(O)N(C)C + BrBr (bromine) → CN(C)C(O)C(Br)CBr | addition of bromine to the C=C bond | -29.4 |
| C=CC(O)N(C)C + O (water) → CC(O)C(O)N(C)C | addition of water to the C=C bond | -14.6 |
| C=CC(O)O + [H][H] (hydrogen) → CCC(O)O | hydrogenation of the C=C bond | -32.2 |
| C=CC(O)O + BrBr (bromine) → OC(O)C(Br)CBr | addition of bromine to the C=C bond | -30.7 |
| C=CC(O)O + C=CC=C (1,3-butadiene) → OC(O)C1CC=CCC1 | Diels-Alder reaction with 1,3-butadiene | -41.3 |
| C=CC(O)O + Cl (hydrogen chloride) → OC(O)CCCl | addition of hydrogen chloride to the C=C bond | -16.7 |
| C=CC(O)O + C (methane) → C=CC (propene) + OCO | exchange of groups with methane | 5.8 |
| C=CC(O)O + O (water) → CC(O)C(O)O | addition of water to the C=C bond | -16.6 |
| C=CC(O)O + Br (hydrogen bromide) → OC(O)CCBr | addition of hydrogen bromide to the C=C bond | -18.8 |
| C=CC(O)O + O (water) → OCCC(O)O | addition of water to the C=C bond | -12.4 |
| C=CC(O)OC(C)=O + C (methane) → C=CC (propene) + CC(=O)OCO | exchange of groups with methane | 5.5 |
| C=CC(O)OC(C)=O + Br (hydrogen bromide) → CC(=O)OC(O)C(C)Br | addition of hydrogen bromide to the C=C bond | -19.8 |
| C=CC(O)OC(C)=O → C=CC(=O)OC(C)=O + [H][H] (hydrogen) | loss of hydrogen from the alcohol | 13.7 |
| C=CC(O)OC(C)=O + O (water) → CC(=O)OC(O)CCO | addition of water to the C=C bond | -12.0 |
| C=CC(O)OC(C)=O + O (water) → C=CC(O)O + CC(=O)O (acetic acid) | hydrolysis of the C(=O)-O bond | 3.1 |
| C=CC(O)OC(C)=O + Cl (hydrogen chloride) → CC(=O)OC(O)C(C)Cl | addition of hydrogen chloride to the C=C bond | -18.0 |
| C=CC(O)OC(C)=O + O (water) → CC(=O)OC(O)C(C)O | addition of water to the C=C bond | -15.4 |
| C=CC(O)OC(C)=O + [H][H] (hydrogen) → CCC(O)OC(C)=O | hydrogenation of the C=C bond | -33.1 |
| C=CC(O)P(C)C + ClCl (chlorine) → C=CC(O)(Cl)P(C)C + Cl (hydrogen chloride) | chlorination of a saturated carbon | -33.2 |
| C=CC(O)P(C)C + Br (hydrogen bromide) → CP(C)C(O)CCBr | addition of hydrogen bromide to the C=C bond | -17.0 |
| C=CC(O)P(C)C + O (water) → CP(C)C(O)CCO | addition of water to the C=C bond | -9.3 |
| C=CC(O)P(C)C + C (methane) → C=C (ethylene) + CC(O)P(C)C | exchange of groups with methane | 5.5 |
| C=CC(O)P(C)C + C (methane) → C=CC (propene) + CP(C)CO | exchange of groups with methane | 6.2 |
| C=CC(O)P(C)C + Br (hydrogen bromide) → CC(Br)C(O)P(C)C | addition of hydrogen bromide to the C=C bond | -20.1 |
| C=CC(O)P(C)C + Cl (hydrogen chloride) → CC(Cl)C(O)P(C)C | addition of hydrogen chloride to the C=C bond | -18.1 |
| C=CC(O)P(C)C + BrBr (bromine) → CP(C)C(O)C(Br)CBr | addition of bromine to the C=C bond | -29.7 |
| C=CC(O)SC + ClCl (chlorine) → C=CC(O)(Cl)SC + Cl (hydrogen chloride) | chlorination of a saturated carbon | -31.3 |
| C=CC(O)SC + O (water) → CSC(O)C(C)O | addition of water to the C=C bond | -14.3 |
| C=CC(O)SC + C (methane) → C=C (ethylene) + CSC(C)O | exchange of groups with methane | 4.3 |
| C=CC(O)SC + Cl (hydrogen chloride) → CSC(O)C(C)Cl | addition of hydrogen chloride to the C=C bond | -17.4 |
| C=CC(O)SC + Br (hydrogen bromide) → CSC(O)CCBr | addition of hydrogen bromide to the C=C bond | -17.5 |
| C=CC(O)SC + BrBr (bromine) → CSC(O)C(Br)CBr | addition of bromine to the C=C bond | -29.3 |
| C=CC(O)SC + C=CC=C (1,3-butadiene) → CSC(O)C1CC=CCC1 | Diels-Alder reaction with 1,3-butadiene | -40.1 |
| C=CC(O)SC + Cl (hydrogen chloride) → CSC(O)CCCl | addition of hydrogen chloride to the C=C bond | -15.3 |